# Heats of reaction, calculated (isolated molecules, 298.15 K, ±0.5 kcal/mol)

| reaction | type | ΔH (kcal/mol) | ΔG (kcal/mol) |
| --- | --- | --- | --- |
| OCCPOC(F)(F)F + C = CCO + CPOC(F)(F)F | exchange of groups with methane | 1.8 | -0.8 |
| OCCPOC(F)(F)F + C = CCPOC(F)(F)F + CO | exchange of groups with methane | 5.6 | 3.3 |
| OCP = O=CP + [H][H] | loss of hydrogen from the alcohol | 18.6 | 10.0 |
| OCP + ClCl = OC(P)Cl + Cl | chlorination of a saturated carbon | -31.6 | -31.0 |
| OCPCCF + ClCl = OCPCC(F)Cl + Cl | chlorination of a saturated carbon | -30.6 | -30.6 |
| OCPCCF + ClCl = OCPC(Cl)CF + Cl | chlorination of a saturated carbon | -26.6 | -26.2 |
| OCPOC(F)(F)F = O=CPOC(F)(F)F + [H][H] | loss of hydrogen from the alcohol | 23.0 | 14.3 |
| OCPOC(F)(F)F + ClCl = OC(Cl)POC(F)(F)F + Cl | chlorination of a saturated carbon | -30.8 | -29.9 |